Reaction enthalpies from bond strengths, calculated (gas phase, 298.15 K, bond dissociation enthalpies in kJ/mol, machine-learned potential, ±2 kJ/mol)

CSSCN + methane (C) → CSCN + methanethiol (CS); broken S-S in CSSCN 275, C-H in methane (C) 438; formed S-C in CSCN 308, S-H in methanethiol (CS) 360; ΔH 713 - 668 = 45 kJ/mol

Cc1ccc(CN(C=O)CC(F)F)cc1 + hydrogen sulfide (S) → O=CN(CS)CC(F)F + toluene (Cc1ccccc1); broken C-C in Cc1ccc(CN(C=O)CC(F)F)cc1 409, S-H in hydrogen sulfide (S) 380; formed C-S in O=CN(CS)CC(F)F 287, C-H in toluene (Cc1ccccc1) 472; ΔH 789 - 759 = 30 kJ/mol